**Conformers, calculated (isolated molecules, atoms numbered as in the SMILES, hydrogens last, ±0.1 kcal/mol)**

N[C@H]1CSC[C@@H]1/C=C\CCOc1cnc2[nH]cnc2c1F:

| conformer | shape | ΔE (kcal/mol) |
| --- | --- | --- |
| 1 | H22-N1-C2-C3 67°; C5-C6-C7-C8 125°; C7-C8-C9-C10 -92°; C8-C9-C10-O11 67°; C9-C10-O11-C12 -176° | 0.00 |
| 2 | H22-N1-C2-C3 -63°; C5-C6-C7-C8 120°; C7-C8-C9-C10 -91°; C8-C9-C10-O11 69°; C9-C10-O11-C12 -176° | 0.48 |
| 3 | H22-N1-C2-C3 63°; C5-C6-C7-C8 132°; C7-C8-C9-C10 2°; C8-C9-C10-O11 -72°; C9-C10-O11-C12 160° | 1.13 |
| 4 | H22-N1-C2-C3 -54°; C5-C6-C7-C8 126°; C7-C8-C9-C10 -99°; C8-C9-C10-O11 71°; C9-C10-O11-C12 -180° | 1.23 |
| 5 | H22-N1-C2-C3 -177°; C5-C6-C7-C8 137°; C7-C8-C9-C10 -116°; C8-C9-C10-O11 -58°; C9-C10-O11-C12 -73° | 1.82 |

OB(O)[C@@H]1CC[C@@H](C2CCC2)CC1:

| conformer | shape | ΔE (kcal/mol) |
| --- | --- | --- |
| 1 | H14-O1-B2-O3 0°; O1-B2-O3-H15 -179°; O1-B2-C4-C5 178°; C6-C7-C8-C9 -172°; B2 on C4 equatorial; C8 on C7 equatorial | 0.00 |
| 2 | H14-O1-B2-O3 -180°; O1-B2-O3-H15 -1°; O1-B2-C4-C5 -141°; C6-C7-C8-C9 -171°; B2 on C4 equatorial; C8 on C7 equatorial | 0.52 |
| 3 | H14-O1-B2-O3 1°; O1-B2-O3-H15 179°; O1-B2-C4-C5 -28°; C6-C7-C8-C9 -66°; B2 on C4 axial; C8 on C7 axial | 1.84 |

CC(=O)Nc1csc(C#N)n1:

| conformer | shape | ΔE (kcal/mol) |
| --- | --- | --- |
| 1 | C1-C2-N4-C5 -179°; C2-N4-C5-C6 0° | 0.00 |
| 2 | C1-C2-N4-C5 0°; C2-N4-C5-C6 0° | 5.57 |
| 3 | C1-C2-N4-C5 -1°; C2-N4-C5-C6 -179° | 6.01 |

C=C(C)C[C@H](Cl)OC(C)=O:

| conformer | shape | ΔE (kcal/mol) |
| --- | --- | --- |
| 1 | C1-C2-C4-C5 86°; C2-C4-C5-Cl6 -178°; C4-C5-O7-C8 -156°; C5-O7-C8-C9 -177° | 0.00 |
| 2 | C1-C2-C4-C5 124°; C2-C4-C5-Cl6 -63°; C4-C5-O7-C8 -95°; C5-O7-C8-C9 -178° | 0.96 |
| 3 | C1-C2-C4-C5 113°; C2-C4-C5-Cl6 84°; C4-C5-O7-C8 -75°; C5-O7-C8-C9 177° | 1.76 |
| 4 | C1-C2-C4-C5 -117°; C2-C4-C5-Cl6 56°; C4-C5-O7-C8 -87°; C5-O7-C8-C9 -179° | 1.90 |
| 5 | C1-C2-C4-C5 -4°; C2-C4-C5-Cl6 -71°; C4-C5-O7-C8 -91°; C5-O7-C8-C9 -178° | 2.14 |

CC(C)C/N=C/CCl:

| conformer | shape | ΔE (kcal/mol) |
| --- | --- | --- |
| 1 | C1-C2-C4-N5 63°; C2-C4-N5-C6 -120°; N5-C6-C7-Cl8 -122° | 0.00 |
| 2 | C1-C2-C4-N5 176°; C2-C4-N5-C6 -121°; N5-C6-C7-Cl8 -124° | 0.43 |
| 3 | C1-C2-C4-N5 -61°; C2-C4-N5-C6 121°; N5-C6-C7-Cl8 123° | 0.50 |
| 4 | C1-C2-C4-N5 177°; C2-C4-N5-C6 -120°; N5-C6-C7-Cl8 125° | 0.53 |
| 5 | C1-C2-C4-N5 -62°; C2-C4-N5-C6 123°; N5-C6-C7-Cl8 -124° | 0.67 |

CC(C)C/N=C\CCl:

| conformer | shape | ΔE (kcal/mol) |
| --- | --- | --- |
| 1 | C1-C2-C4-N5 -169°; C2-C4-N5-C6 -109°; N5-C6-C7-Cl8 128° | 0.00 |
| 2 | C1-C2-C4-N5 -64°; C2-C4-N5-C6 138°; N5-C6-C7-Cl8 -135° | 0.18 |
| 3 | C1-C2-C4-N5 -177°; C2-C4-N5-C6 86°; N5-C6-C7-Cl8 -122° | 0.61 |
| 4 | C1-C2-C4-N5 67°; C2-C4-N5-C6 -108°; N5-C6-C7-Cl8 127° | 0.62 |
| 5 | C1-C2-C4-N5 66°; C2-C4-N5-C6 -113°; N5-C6-C7-Cl8 -98° | 0.85 |